Electron affinities of radicals (calculated, gas phase, 298.15 K, from a machine-learned potential, ±0.5 kcal/mol):

radical: anion, electron affinity (kcal/mol)
- [CH2]C(=O)Nc1ccnc(C=C)c1: C=Cc1cc(NC([CH2-])=O)ccn1, 52.1
- [CH2]C(=O)Cc1cc(=O)[nH]c(=O)[nH]1: [CH2-]C(=O)Cc1cc(=O)[nH]c(=O)[nH]1, 71.0
- C=Cc1cc([N]C(C)=O)ccn1: C=Cc1cc([N-]C(C)=O)ccn1, 73.7
- CC(=O)[CH]c1cc(=O)[nH]c(=O)[nH]1: CC(=O)[CH-]c1cc(=O)[nH]c(=O)[nH]1, 73.8
- CC(=O)CC1=CC(=O)NC(=O)[N]1: CC(=O)Cc1cc(=O)[nH]c(=O)[n-]1, 85.6
- CC(=O)CC1=CC(=O)[N]C(=O)N1: CC(=O)Cc1cc(=O)[n-]c(=O)[nH]1, 92.2